## Computed enthalpies of isomers (gas phase, 298.15 K)

### C8H10O4 (±0.01 eV)

| isomer | relative enthalpy (eV) |
| --- | --- |
| O=C(O)COC(=O)/C=C\C1CC1 | 0.000 |
| O=C(O)COC(=O)/C=C/C1CC1 | 0.018 |

### C11H10N2O3 (±0.011 eV)

| isomer | relative enthalpy (eV) |
| --- | --- |
| N#Cc1ccc(N[C@@H](C(=O)O)[C@@H]2CO2)cc1 | 0.000 |
| N#Cc1ccc(N[C@@H](C(=O)O)[C@H]2CO2)cc1 | 0.021 |

### C10H17N (±0.02 eV)

| isomer | relative enthalpy (eV) |
| --- | --- |
| C=C[C@@H](N/C=C\C)C1CCC1 | 0.000 |
| C(=N\CC1CCC1)/C1CCC1 | 0.073 |
| C=C[C@@H](N/C=C/CC)C1CC1 | 0.115 |
| C/N=C(\CC1CCC1)C1CC1 | 0.119 |

### C4H9NO2S2 (±0.008 eV)

| isomer | relative enthalpy (eV) |
| --- | --- |
| C[S@@](=O)[C@@H]1N[C@H]1[S@@](C)=O | 0.000 |
| C[S@@](=O)[C@H]1N[C@@H]1[S@@](C)=O | 0.039 |
| C[S@@](=O)[C@@H]1N[C@@H]1[S@@](C)=O | 0.196 |
| C[S@](=O)[C@@H]1N[C@@H]1[S@@](C)=O | 0.220 |

### C9H15NO (±0.009 eV)

| isomer | relative enthalpy (eV) |
| --- | --- |
| C1CO[C@@H]2CNC[C@H]3C[C@]32C1 | 0.000 |
| C1CO[C@@H]2CNC[C@@H]3C[C@@]32C1 | 0.102 |
| C1CO[C@@H]2CNC[C@@H]3C[C@]32C1 | 1.648 |

### C14H18 (±0.01 eV)

| isomer | relative enthalpy (eV) |
| --- | --- |
| CC(C)/C(=C/c1ccccc1)C1CC1 | 0.000 |
| CC(C)/C(=C\c1ccccc1)C1CC1 | 0.009 |

### C8H12O2 (±0.02 eV)

| isomer | relative enthalpy (eV) |
| --- | --- |
| C=C(C)C(=O)C(=O)C(C)C | 0.000 |
| C=CC(=O)C(=O)C(C)(C)C | 0.116 |
| C=CCC(=O)C(=O)C(C)C | 0.155 |
| CC(C)C(=O)C(=O)C1CC1 | 0.269 |
| COc1ccc(C(C)C)o1 | 0.275 |
| CCc1ccc(COC)o1 | 0.410 |

### C18H30N2OS (±0.014 eV)

| isomer | relative enthalpy (eV) |
| --- | --- |
| C(=N\[C@@]12CCSC[C@@H]1OC[C@@H]1CNCC[C@H]12)/C1CCCCC1 | 0.000 |
| C(=N/[C@@]12CCSC[C@@H]1OC[C@H]1CNCC[C@H]12)/C1CCCCC1 | 0.333 |
| C(=N/[C@@]12CCSC[C@H]1OC[C@H]1CNCC[C@H]12)/C1CCCCC1 | 0.387 |